**Computed effects of one substituent (gas phase, 298.15 K, machine-learned potential, ±0.03 eV)**

Bond dissociation enthalpy

substituent: molecule, product, bond dissociation enthalpy (eV)
tert-butyl: CC(C)(C)CC(O)CC(=O)N=[N+]=[N-], [CH2]C(C)(C)C + [N-]=[N+]=NC(=O)C[CH]O, 3.715
carboxy: [N-]=[N+]=NC(=O)CC(O)CC(=O)O, [N-]=[N+]=NC(=O)C[CH]O + [CH2]C(=O)O, 3.623
phenyl: [N-]=[N+]=NC(=O)CC(O)Cc1ccccc1, [N-]=[N+]=NC(=O)C[CH]O + [CH2]c1ccccc1, 3.277
formyl: [N-]=[N+]=NC(=O)CC(O)CC=O, [N-]=[N+]=NC(=O)C[CH]O + [CH2]C=O, 3.479
acetyl: CC(=O)CC(O)CC(=O)N=[N+]=[N-], [CH2]C(C)=O + [N-]=[N+]=NC(=O)C[CH]O, 3.563
ethyl: CCCC(O)CC(=O)N=[N+]=[N-], [CH2]CC + [N-]=[N+]=NC(=O)C[CH]O, 3.738
H: CC(O)CC(=O)N=[N+]=[N-], [CH3] + [N-]=[N+]=NC(=O)C[CH]O, 3.793
aminomethyl: [N-]=[N+]=NC(=O)CC(O)CCN, [N-]=[N+]=NC(=O)C[CH]O + [CH2]CN, 3.765

substituent: molecule, product, bond dissociation enthalpy (eV)
benzyl: CC(=O)C1CCN(Cc2ccccc2)CC1, CC(=O)C1[CH]CN(Cc2ccccc2)CC1 + [H], 4.363
dimethylamino: CC(=O)C1CCN(N(C)C)CC1, CC(=O)C1[CH]CN(N(C)C)CC1 + [H], 4.387
hydroxy: CC(=O)C1CCN(O)CC1, CC(=O)C1[CH]CN(O)CC1 + [H], 4.362
ethynyl: C#CN1CCC(C(C)=O)CC1, C#CN1C[CH]C(C(C)=O)CC1 + [H], 4.376
nitro: CC(=O)C1CCN([N+](=O)[O-])CC1, CC(=O)C1[CH]CN([N+](=O)[O-])CC1 + [H], 4.365
amino: CC(=O)C1CCN(N)CC1, CC(=O)C1[CH]CN(N)CC1 + [H], 4.360
fluoro: CC(=O)C1CCN(F)CC1, CC(=O)C1[CH]CN(F)CC1 + [H], 4.311
mercapto: CC(=O)C1CCN(S)CC1, CC(=O)C1[CH]CN(S)CC1 + [H], 4.365
trifluoromethyl: CC(=O)C1CCN(C(F)(F)F)CC1, CC(=O)C1[CH]CN(C(F)(F)F)CC1 + [H], 4.384
carboxy: CC(=O)C1CCN(C(=O)O)CC1, CC(=O)C1[CH]CN(C(=O)O)CC1 + [H], 4.349
methylsulfonyl: CC(=O)C1CCN(S(C)(=O)=O)CC1, CC(=O)C1[CH]CN(S(C)(=O)=O)CC1 + [H], 4.395
acetyl: CC(=O)C1CCN(C(C)=O)CC1, CC(=O)C1[CH]CN(C(C)=O)CC1 + [H], 4.358

Deprotonation enthalpy

substituent: molecule, product, deprotonation enthalpy (eV)
isopropyl: C#CC(NC(=O)c1ccccc1)C(C)C, C#CC([N-]C(=O)c1ccccc1)C(C)C, 15.052
methoxy: C#CC(NC(=O)c1ccccc1)OC, C#CC([N-]C(=O)c1ccccc1)OC, 14.957
acetyl: C#CC(NC(=O)c1ccccc1)C(C)=O, C#CC([N-]C(=O)c1ccccc1)C(C)=O, 14.802
cyano: C#CC(C#N)NC(=O)c1ccccc1, C#CC(C#N)[N-]C(=O)c1ccccc1, 14.506
trifluoromethyl: C#CC(NC(=O)c1ccccc1)C(F)(F)F, C#CC([N-]C(=O)c1ccccc1)C(F)(F)F, 14.684
methylthio: C#CC(NC(=O)c1ccccc1)SC, C#CC([N-]C(=O)c1ccccc1)SC, 14.840
nitro: C#CC(NC(=O)c1ccccc1)[N+](=O)[O-], C#CC([N-]C(=O)c1ccccc1)[N+](=O)[O-], 14.520
methoxycarbonyl: C#CC(NC(=O)c1ccccc1)C(=O)OC, C#CC([N-]C(=O)c1ccccc1)C(=O)OC, 14.903
mercapto: C#CC(S)NC(=O)c1ccccc1, C#CC(S)[N-]C(=O)c1ccccc1, 14.754
fluoro: C#CC(F)NC(=O)c1ccccc1, C#CC(F)[N-]C(=O)c1ccccc1, 14.816
hydroxy: C#CC(O)NC(=O)c1ccccc1, C#CC(O)[N-]C(=O)c1ccccc1, 14.817
phenyl: C#CC(NC(=O)c1ccccc1)c1ccccc1, C#CC([N-]C(=O)c1ccccc1)c1ccccc1, 14.923